# Enthalpies of isomers, calculated (isolated molecules, 298.15 K)

## C5H7BrO3 (±0.4 kcal/mol)

isomer	enthalpy above the lowest of these (kcal/mol)
CC(=O)C[C@H](Br)C(=O)O	0.0
CC(=O)[C@H](CBr)C(=O)O	1.5
O=C(O)C[C@H](Br)[C@H]1CO1	27.2
O=C(O)[C@H](CBr)[C@@H]1CO1	29.2
O=C(O)[C@H](Br)C[C@H]1CO1	30.2

## C5H11NOS (±0.18 kcal/mol)

isomer	enthalpy above the lowest of these (kcal/mol)
C/N=C(\CSC)OC	0.0
C/N=C(/CSC)OC	2.9